Computed reaction enthalpies from bond strengths (gas phase, 298.15 K, bond dissociation enthalpies in kJ/mol, from a machine-learned potential, ±3 kJ/mol)

C#CC1CCN(S(C)(=O)=O)C(=O)C1 + hydrogen bromide (Br) → CS(=O)(=O)N1CCC(Br)CC1=O + acetylene (C#C): ΔH 29.5 kJ/mol
  broken: C-C in C#CC1CCN(S(C)(=O)=O)C(=O)C1 512.3, Br-H in hydrogen bromide (Br) 364.7
  formed: C-Br in CS(=O)(=O)N1CCC(Br)CC1=O 290.3, C-H in acetylene (C#C) 557.2

CC(=O)OC1CC(C(C)(C)C)OC1=O + chlorine (ClCl) → CC(=O)OCl + CC(C)(C)C1CC(Cl)C(=O)O1: ΔH 67.6 kJ/mol
  broken: O-C in CC(=O)OC1CC(C(C)(C)C)OC1=O 340.1, Cl-Cl in chlorine (ClCl) 242.0
  formed: O-Cl in CC(=O)OCl 196.7, C-Cl in CC(C)(C)C1CC(Cl)C(=O)O1 317.8